# Proton affinities (calculated, gas phase, 298.15 K, from a machine-learned potential, ±0.5 kcal/mol)

## O=C(O)C1CC(Cc2ccccc2)OC1=O

{"ion_formed": "O=C(O)C1CC(Cc2ccccc2)OC1=[OH+]", "atom": "O", "proton_affinity_kcal_per_mol": 209.7}
{"ion_formed": "O=C(O)C1CC(Cc2ccccc2)[OH+]C1=O", "atom": "O", "proton_affinity_kcal_per_mol": 185.6}

## O=C(O)C1CC(O)OC1=O

{"ion_formed": "O=C(O)C1CC(O)OC1=[OH+]", "atom": "O", "proton_affinity_kcal_per_mol": 201.8}

## O=C(O)C1CC(S)OC1=O

{"ion_formed": "O=C(O)C1CC(S)OC1=[OH+]", "atom": "O", "proton_affinity_kcal_per_mol": 200.9}
{"ion_formed": "O=C(O)C1CC([SH2+])OC1=O", "atom": "S", "proton_affinity_kcal_per_mol": 178.7}
{"ion_formed": "O=C(O)C1CC(S)[OH+]C1=O", "atom": "O", "proton_affinity_kcal_per_mol": 175.0}

## O=C(O)C1CC([N+](=O)[O-])OC1=O

{"ion_formed": "O=C(O)C1CC([N+](=O)[O-])OC1=[OH+]", "atom": "O", "proton_affinity_kcal_per_mol": 190.1}
{"ion_formed": "O=C1OC([N+](=O)[O-])CC1C(O)=[OH+]", "atom": "O", "proton_affinity_kcal_per_mol": 189.8}

## O=C(O)C1CC(c2ccccc2)OC1=O

{"ion_formed": "O=C(O)C1CC(c2ccccc2)OC1=[OH+]", "atom": "O", "proton_affinity_kcal_per_mol": 204.8}
{"ion_formed": "O=C(O)C1CC(c2ccccc2)[OH+]C1=O", "atom": "O", "proton_affinity_kcal_per_mol": 183.7}

## O=C1CCC(C(=O)O)O1

{"ion_formed": "O=C(O)C1CCC(=[OH+])O1", "atom": "O", "proton_affinity_kcal_per_mol": 199.1}
{"ion_formed": "O=C1CCC(C(O)=[OH+])O1", "atom": "O", "proton_affinity_kcal_per_mol": 189.8}
{"ion_formed": "O=C1CCC(C(=O)[OH2+])O1", "atom": "O", "proton_affinity_kcal_per_mol": 170.1}